# Calculated reaction thermochemistry (gas phase, 298.15 K, ±1.5 to 3 kJ/mol)

reaction: type | ΔH (kJ/mol) | Gibbs energy of reaction (kJ/mol)
- [C-]#[N+]CO + chlorine, ClCl ⇌ [C-]#[N+]C(O)Cl + hydrogen chloride, Cl: chlorination of a saturated carbon | -118 | -115
- [C-]#[N+]CO ⇌ [C-]#[N+]C=O + hydrogen, [H][H]: loss of hydrogen from the alcohol | 78 | 41
- [C-]#[N+]CO ⇌ N#CCO: rearrangement of the isocyanide to the nitrile | -79 | -78
- CSC=CCCl + hydrogen chloride, Cl ⇌ CSC(Cl)CCCl: addition of hydrogen chloride to the C=C bond | -63 | -16
- CSC=CCCl + methane, C ⇌ CC=CSC + chloromethane, CCl: exchange of groups with methane | 14 | 8
- CSC=CCCl + 1,3-butadiene, C=CC=C ⇌ CSC1CC=CCC1CCl: Diels-Alder reaction with 1,3-butadiene | -166 | -102
- CC(C)(C)C1CCC(C(C)(C)C)C1 + chlorine, ClCl ⇌ CC(C)(C)C1CCC(C(C)(C)C)C1Cl + hydrogen chloride, Cl: chlorination of a saturated carbon | -123 | -119
- CC(C)(C)C1CCC(C(C)(C)C)C1 + methane, C ⇌ ethane, CC + CC(C)C1CCC(C(C)(C)C)C1: exchange of groups with methane | 16 | 10
- CC(C)(C)C1CCC(C(C)(C)C)C1 + chlorine, ClCl ⇌ CC(C)(C)C1CC(Cl)C(C(C)(C)C)C1 + hydrogen chloride, Cl: chlorination of a saturated carbon | -135 | -132
- CC1CSC(B(O)O)S1 + chlorine, ClCl ⇌ CC1SC(B(O)O)SC1Cl + hydrogen chloride, Cl: chlorination of a saturated carbon | -119 | -116
- CC1CSC(B(O)O)S1 + hydrogen peroxide, OO ⇌ CC1CS(=O)C(B(O)O)S1 + water, O: oxidation of the sulfur atom with hydrogen peroxide | -207 | -201
- CC1CSC(B(O)O)S1 + hydrogen peroxide, OO ⇌ CC1CSC(B(O)O)S1=O + water, O: oxidation of the sulfur atom with hydrogen peroxide | -215 | -207
- CC1CSC(B(O)O)S1 + chlorine, ClCl ⇌ CC1(Cl)CSC(B(O)O)S1 + hydrogen chloride, Cl: chlorination of a saturated carbon | -123 | -119
- C#Cn1nncc1Cl + hydrogen, [H][H] ⇌ C=Cn1nncc1Cl: hydrogenation of the C#C bond to C=C | -223 | -186
- C#Cn1nncc1Cl + nitric acid, O[N+](=O)[O-] ⇌ C#Cn1nnc([N+](=O)[O-])c1Cl + water, O: nitration of the aromatic ring with nitric acid | -85 | -80
- C#Cn1nncc1Cl + chlorine, ClCl ⇌ C#Cn1nnc(Cl)c1Cl + hydrogen chloride, Cl: chlorination of the aromatic ring | -104 | -103
- C=CC(O)C(F)F ⇌ C=CC=C(F)F + water, O: loss of water | 47 | -1
- C=CC(O)C(F)F + 1,3-butadiene, C=CC=C ⇌ OC(C(F)F)C1CC=CCC1: Diels-Alder reaction with 1,3-butadiene | -168 | -106
- C=CC(O)C(F)F + hydrogen chloride, Cl ⇌ OC(CCCl)C(F)F: addition of hydrogen chloride to the C=C bond | -68 | -24
- C=CC(O)C(F)F + chlorine, ClCl ⇌ C=CC(O)(Cl)C(F)F + hydrogen chloride, Cl: chlorination of a saturated carbon | -127 | -123
- NC(=O)c1coc(C(F)(F)F)n1 + chlorine, ClCl ⇌ NC(=O)c1nc(C(F)(F)F)oc1Cl + hydrogen chloride, Cl: chlorination of the aromatic ring | -98 | -96
- NC(=O)c1coc(C(F)(F)F)n1 + methane, C ⇌ Cc1coc(C(F)(F)F)n1 + formamide, NC=O: exchange of groups with methane | 34 | 23
- NC(=O)c1coc(C(F)(F)F)n1 + water, O ⇌ ammonia, N + O=C(O)c1coc(C(F)(F)F)n1: hydrolysis of the C(=O)-N bond | 24 | 26
- NC(=O)c1coc(C(F)(F)F)n1 + methane, C ⇌ Cc1nc(C(N)=O)co1 + fluoroform, FC(F)F: exchange of groups with methane | -24 | -33